## Tautomeric equilibria, calculated (isolated molecules, 298.15 K, from a machine-learned potential, ±0.03 eV)

tautomer A	tautomer B	ΔH (A to B) (eV)	ΔG (A to B) (eV)	B at equilibrium (%)
Nc1ccc(C(N)C(O)=NC=CO)cc1	Nc1ccc(C(N)C(=O)NCC=O)cc1	-0.623	-0.654	>99
N=C1C=CC(C(=N)C(O)NCC=O)C=C1	Nc1ccc(C(N)C(=O)NCC=O)cc1	-2.010	-2.023	>99
N=C1C=CC(=C(N)C(O)NC=CO)C=C1	Nc1ccc(C(N)C(=O)NCC=O)cc1	-1.908	-1.947	>99
N=C1C=CC(C(N)C(O)=NCC=O)C=C1	Nc1ccc(C(N)C(=O)NCC=O)cc1	-1.591	-1.578	>99